## Electron affinities of radicals (computed, isolated molecules, 298.15 K, machine-learned potential, ±0.5 kcal/mol)

radical,anion,electron affinity (kcal/mol)
[C]#CCCC(C#CC)CN,[C-]#CCCC(C#CC)CN,71.3
C#CCCC(C#CC)C[NH],C#CCCC(C#CC)C[NH-],25.2